Computed conformers (isolated molecules, atoms numbered as in the SMILES, hydrogens last, from a machine-learned potential, ±0.4 kJ/mol)

**CN(C)[C@@]1(C)C[C@H](NC(=O)c2ccccc2)[C@H]2CCCO[C@H]2C1**

conformer: shape | relative energy (kJ/mol)
1: C1-N2-C4-C5 -56°; C6-C7-N8-C9 157°; C7-N8-C9-O10 2°; N8-C9-C11-C12 23°; N2 on C4 equatorial; C5 on C4 axial; N8 on C7 axial; C18 on C17 axial; O21 on C22 equatorial; C7 on C17 equatorial; C23 on C22 axial | 0.00
2: C1-N2-C4-C5 68°; C6-C7-N8-C9 70°; C7-N8-C9-O10 1°; N8-C9-C11-C12 157°; N2 on C4 equatorial; C5 on C4 axial; N8 on C7 axial; C18 on C17 axial; O21 on C22 equatorial; C7 on C17 equatorial; C23 on C22 axial | 0.88
3: C1-N2-C4-C5 -55°; C6-C7-N8-C9 72°; C7-N8-C9-O10 -2°; N8-C9-C11-C12 24°; N2 on C4 equatorial; C5 on C4 axial; N8 on C7 axial; C18 on C17 axial; O21 on C22 equatorial; C7 on C17 equatorial; C23 on C22 axial | 4.67
4: C1-N2-C4-C5 72°; C6-C7-N8-C9 156°; C7-N8-C9-O10 6°; N8-C9-C11-C12 -19°; N2 on C4 equatorial; C5 on C4 axial; N8 on C7 axial; C18 on C17 axial; O21 on C22 equatorial; C7 on C17 equatorial; C23 on C22 axial | 6.11
5: C1-N2-C4-C5 68°; C6-C7-N8-C9 73°; C7-N8-C9-O10 -5°; N8-C9-C11-C12 -160°; N2 on C4 equatorial; C5 on C4 axial; N8 on C7 axial; C18 on C17 axial; O21 on C22 equatorial; C7 on C17 equatorial; C23 on C22 axial | 9.25

**CN(C)[C@@]1(C)C[C@@H]1N**

1: C1-N2-C4-C5 62°; C6-C7-N8-H21 79° | 0.00
2: C1-N2-C4-C5 62°; C6-C7-N8-H21 -137° | 7.86
3: C1-N2-C4-C5 82°; C6-C7-N8-H21 84° | 15.58
4: C1-N2-C4-C5 -83°; C6-C7-N8-H21 -22° | 22.58

**CN(C)[C@@]1(C)C[C@H]1N**

1: C1-N2-C4-C5 59°; C6-C7-N8-H21 45° | 0.00
2: C1-N2-C4-C5 83°; C6-C7-N8-H21 -79° | 18.48
3: C1-N2-C4-C5 -139°; C6-C7-N8-H21 146° | 28.46

**CN(C)C1(C)CCC1**

conformer: shape; relative energy (kJ/mol)
1: C1-N2-C4-C5 63°; 0.00
2: C1-N2-C4-C5 -62°; 7.52
3: C1-N2-C4-C5 163°; 10.33
4: C1-N2-C4-C5 178°; 13.82

**CN(C)[C@@]1(C)CCC[C@@H](S)C[C@@H]1CN**

conformer: shape | relative energy (kJ/mol)
1: C1-N2-C4-C5 64°; C8-C9-S10-H31 -169°; C11-C12-C13-N14 43°; C12-C13-N14-H37 177° | 0.00
2: C1-N2-C4-C5 -170°; C8-C9-S10-H31 175°; C11-C12-C13-N14 -73°; C12-C13-N14-H37 -82° | 0.63
3: C1-N2-C4-C5 -76°; C8-C9-S10-H31 -170°; C11-C12-C13-N14 49°; C12-C13-N14-H37 59° | 4.25
4: C1-N2-C4-C5 -166°; C8-C9-S10-H31 -54°; C11-C12-C13-N14 63°; C12-C13-N14-H37 53° | 4.85
5: C1-N2-C4-C5 -171°; C8-C9-S10-H31 66°; C11-C12-C13-N14 -75°; C12-C13-N14-H37 55° | 5.14

**CN(C)[C@@]1(C)CCC[C@@H](S)C[C@H]1CN**

1: C1-N2-C4-C5 -56°; C8-C9-S10-H31 63°; C11-C12-C13-N14 -65°; C12-C13-N14-H37 -72° | 0.00
2: C1-N2-C4-C5 -56°; C8-C9-S10-H31 -48°; C11-C12-C13-N14 -65°; C12-C13-N14-H37 -71° | 0.02
3: C1-N2-C4-C5 -173°; C8-C9-S10-H31 -49°; C11-C12-C13-N14 -176°; C12-C13-N14-H37 -78° | 1.13
4: C1-N2-C4-C5 -48°; C8-C9-S10-H31 -177°; C11-C12-C13-N14 -177°; C12-C13-N14-H37 56° | 4.26